Computed geometry and vibrations (gas phase, Å, at the energy minimum)

CSCO[SiH2][C@@H]1CO1, C4H10O2SSi

18
CSCO[SiH2][C@@H]1CO1 C4H10O2SSi
O 0.47 0.26 2.06
H 2.00 -1.13 2.56
H 1.68 -1.52 -1.32
O -0.80 -1.33 -0.70
H -2.69 1.59 -0.60
C 1.27 0.09 0.85
Si 0.76 -1.39 -0.17
H 0.81 -2.56 0.71
H -1.39 2.76 -0.31
C 1.83 -0.12 2.20
H 1.51 1.03 0.38
H -2.29 -0.66 -1.88
C -1.62 1.70 -0.43
S -0.69 1.12 -1.86
H -1.33 1.17 0.47
H 2.48 0.64 2.61
C -1.21 -0.61 -1.84
H -0.79 -1.04 -2.75

Frequencies (harmonic, cm-1): 46, 58, 92, 127, 138, 154, 171, 246, 271, 337, 447, 582, 694, 707, 748, 783, 797, 828, 898, 909, 923, 951, 972, 988, 1032, 1099, 1119, 1165, 1179, 1258, 1283, 1347, 1350, 1370, 1476, 1490, 1493, 1525, 2234, 2279, 3041, 3050, 3108, 3111, 3130, 3143, 3155, 3202
Zero-point energy: 3.751 eV
Entropy at 298.15 K (vibrations below 60 cm^-1 counted as 60): 428.8 J/(mol K)
Rotational constants (GHz): 2.170, 0.994, 0.790

CC(C)C(=O)C(=O)CCO, C7H12O3

22
CC(C)C(=O)C(=O)CCO C7H12O3
H 1.34 -2.18 -2.61
H 1.76 -2.04 -0.12
H -2.91 0.97 2.44
H 2.44 -0.45 -0.34
C 2.06 -1.47 -2.20
C -1.99 0.39 2.36
H -1.99 2.60 0.72
H 1.22 0.02 -3.08
H -2.11 0.17 0.21
H -0.35 2.39 1.34
O -0.37 -0.28 -1.56
C -0.15 -0.27 0.81
H -1.28 0.76 3.10
C 1.72 -1.15 -0.76
C -1.09 2.00 0.63
C 0.35 -0.55 -0.62
H 3.04 -1.93 -2.25
H -2.20 -0.65 2.60
H -0.70 2.11 -0.38
C -1.41 0.54 0.96
O 0.50 -0.71 1.74
O 2.12 -0.30 -3.00

Frequencies (harmonic, cm-1): 30, 45, 69, 127, 172, 202, 208, 239, 262, 286, 311, 381, 424, 455, 483, 524, 668, 692, 766, 861, 886, 936, 947, 973, 985, 1050, 1100, 1111, 1143, 1185, 1204, 1221, 1261, 1325, 1381, 1399, 1403, 1411, 1425, 1428, 1441, 1495, 1496, 1511, 1512, 1520, 1752, 1762, 3031, 3041, 3048, 3049, 3064, 3092, 3114, 3119, 3127, 3130, 3133, 3823
Zero-point energy: 5.036 eV
Entropy at 298.15 K (vibrations below 60 cm^-1 counted as 60): 443.8 J/(mol K)
Rotational constants (GHz): 2.812, 0.698, 0.615